## Calculated electron affinities of radicals (gas phase, 298.15 K, machine-learned potential, ±2 kJ/mol)

radical                  anion                     electron affinity (kJ/mol)
C[C](C#N)CCS             C[C-](C#N)CCS             141.5
CC(C)C(C)C[CH]C#N        CC(C)C(C)C[CH-]C#N        142.0
C[C](C#N)CCS(C)(=O)=O    C[C-](C#N)CCS(C)(=O)=O    165.4
CC(C)C(C)C[CH]C(=O)O     CC(C)C(C)C[CH-]C(=O)O     168.7
CC(C#N)C[CH]S(C)(=O)=O   CC(C#N)C[CH-]S(C)(=O)=O   240.2
CC(C#N)CC[S]             CC(C#N)CC[S-]             242.3
[CH2]S(=O)(=O)CCC(C)C#N  [CH2-]S(=O)(=O)CCC(C)C#N  248.0
CC(C)C(C)CCC([O])=O      CC(C)C(C)CCC(=O)[O-]      329.7